**Computed effects of one substituent (gas phase, 298.15 K, machine-learned potential, ±3 kJ/mol)**

Bond dissociation enthalpy:

| substituent | molecule | product | bond dissociation enthalpy (kJ/mol) |
| --- | --- | --- | --- |
| methylthio | CSCCc1cccc([N+](=O)[O-])c1 | CSC[CH]c1cccc([N+](=O)[O-])c1 + [H] | 365 |
| bromo | O=[N+]([O-])c1cccc(CCBr)c1 | O=[N+]([O-])c1cccc([CH]CBr)c1 + [H] | 366 |
| ethyl | CCCCc1cccc([N+](=O)[O-])c1 | CCC[CH]c1cccc([N+](=O)[O-])c1 + [H] | 369 |
| methylsulfonyl | CS(=O)(=O)CCc1cccc([N+](=O)[O-])c1 | CS(=O)(=O)C[CH]c1cccc([N+](=O)[O-])c1 + [H] | 369 |
| chloro | O=[N+]([O-])c1cccc(CCCl)c1 | O=[N+]([O-])c1cccc([CH]CCl)c1 + [H] | 372 |
| acetyl | CC(=O)CCc1cccc([N+](=O)[O-])c1 | CC(=O)C[CH]c1cccc([N+](=O)[O-])c1 + [H] | 372 |
| carboxy | O=C(O)CCc1cccc([N+](=O)[O-])c1 | O=C(O)C[CH]c1cccc([N+](=O)[O-])c1 + [H] | 373 |
| hydroxy | O=[N+]([O-])c1cccc(CCO)c1 | O=[N+]([O-])c1cccc([CH]CO)c1 + [H] | 376 |

Loss of water:

| substituent | molecule | product | reaction enthalpy (kJ/mol) |
| --- | --- | --- | --- |
| dihydroxyboryl | OB(O)CC(O)Oc1ccccc1 | OB(O)C=COc1ccccc1 + O | 57 |
| acetyl | CC(=O)CC(O)Oc1ccccc1 | CC(=O)C=COc1ccccc1 + O | 65 |
| propargyl | C#CCCC(O)Oc1ccccc1 | C#CCC=COc1ccccc1 + O | 75 |
| fluoromethyl | OC(CCF)Oc1ccccc1 | FCC=COc1ccccc1 + O | 76 |
| H | CC(O)Oc1ccccc1 | C=COc1ccccc1 + O | 76 |
| methoxymethyl | COCCC(O)Oc1ccccc1 | COCC=COc1ccccc1 + O | 84 |